Isomers (computed, gas phase, 298.15 K, machine-learned potential, ±0.009 eV)

C4H6N2O4:

isomer: enthalpy above the lowest of these (eV)
- CC(=O)C/C(=N\O)[N+](=O)[O-]: 0.000
- CC(=O)C/C(=N/O)[N+](=O)[O-]: 0.012

C11H16NOP:

- CP(C)CO/C=C\c1ccc(N)cc1: 0.000
- CP(C)CO/C=C/c1ccc(N)cc1: 0.066

C7H11NO3:

- CO[C@@](O)(CC#N)C[C@@H]1CO1: 0.000
- CO[C@@](O)(CC#N)C[C@H]1CO1: 0.032